Conformers of c1ccc2c(c1)CC(CCCc1nnsn1)C2 (calculated, gas phase, atoms numbered as in the SMILES, hydrogens last, ±0.4 kJ/mol):

conformer: shape | ΔE (kJ/mol)
1: C7-C8-C9-C10 57°; C8-C9-C10-C11 60°; C9-C10-C11-C12 60°; C10-C11-C12-N13 71° | 0.00
2: C7-C8-C9-C10 176°; C8-C9-C10-C11 59°; C9-C10-C11-C12 59°; C10-C11-C12-N13 -101° | 0.12
3: C7-C8-C9-C10 62°; C8-C9-C10-C11 180°; C9-C10-C11-C12 62°; C10-C11-C12-N13 -107° | 0.33
4: C7-C8-C9-C10 -61°; C8-C9-C10-C11 178°; C9-C10-C11-C12 64°; C10-C11-C12-N13 71° | 0.45
5: C7-C8-C9-C10 -62°; C8-C9-C10-C11 -180°; C9-C10-C11-C12 179°; C10-C11-C12-N13 -85° | 0.77